**Reaction enthalpies from bond strengths, computed (gas phase, 298.15 K, bond dissociation enthalpies in kJ/mol, ±2 kJ/mol)**

O=NCCCF + hydrogen, [H][H] → CCCN=O + hydrogen fluoride, F: ΔH -87 kJ/mol
  broken: C-F in O=NCCCF 473, H-H in hydrogen, [H][H] 435
  formed: C-H in CCCN=O 425, F-H in hydrogen fluoride, F 570

NC(=O)c1ncc[nH]1 + hydrogen peroxide, OO → NC(=O)c1nc(O)c[nH]1 + water, O: ΔH -283 kJ/mol
  broken: C-H in NC(=O)c1ncc[nH]1 493, O-O in hydrogen peroxide, OO 210
  formed: C-O in NC(=O)c1nc(O)c[nH]1 490, H-O in water, O 496

COC(=O)c1cc(C(C)C)n[nH]1 + methane, C → COC(=O)c1cc(C)n[nH]1 + propane, CCC: ΔH 17 kJ/mol
  broken: C-C in COC(=O)c1cc(C(C)C)n[nH]1 451, C-H in methane, C 438
  formed: C-C in COC(=O)c1cc(C)n[nH]1 460, C-H in propane, CCC 412

CC(=O)NCCl + hydrogen peroxide, OO → OCCl + CC(=O)NO: ΔH -90 kJ/mol
  broken: C-N in CC(=O)NCCl 390, O-O in hydrogen peroxide, OO 210
  formed: C-O in OCCl 396, N-O in CC(=O)NO 294

NCCC(=O)CO + chloromethane, CCl → CCCC(=O)CO + NCl: ΔH 82 kJ/mol
  broken: C-N in NCCC(=O)CO 364, C-Cl in chloromethane, CCl 350
  formed: C-C in CCCC(=O)CO 376, N-Cl in NCl 256